Enthalpies of isomers (calculated, gas phase, 298.15 K):

C10H9FN2S (±0.6 kcal/mol)

isomer                      enthalpy above the lowest of these (kcal/mol)
Fc1cncc(NCc2ccsc2)c1        3.8
CSc1cc(-c2ccc(F)cc2)n[nH]1  0.0
CC#CNC(=S)Nc1ccc(F)cc1      28.9

C13H16O4 (±0.7 kcal/mol)

isomer                                 enthalpy above the lowest of these (kcal/mol)
C=C[C@@H](COC)OC(=O)COc1ccccc1         61.7
COC(=O)[C@@H](CCc1ccccc1)OC(C)=O       12.7
CC(=O)O[C@@H](CCc1ccccc1)CC(=O)O       0.0
COc1ccc(C[C@@H](OC(C)=O)[C@H]2CO2)cc1  55.4
CC(=O)OC(CCc1ccccc1)OC(C)=O            5.2
CC(=O)OC(Cc1ccc(C)cc1)OC(C)=O          3.0

C10H11F3N2O5 (±0.3 kcal/mol)

isomer                                                 enthalpy above the lowest of these (kcal/mol)
C#CO/C(=N/O)[C@@]1(C(N)=O)OCC[C@@H]1[C@@H](O)C(F)(F)F  0.6
C#CO/C(=N/O)[C@@]1(C(N)=O)OCC[C@H]1[C@H](O)C(F)(F)F    3.3
C#CO/C(=N\O)[C@@]1(C(N)=O)OCC[C@@H]1[C@@H](O)C(F)(F)F  0.0
C#CO/C(=N/O)[C@@]1(C(N)=O)OCC[C@@H]1[C@H](O)C(F)(F)F   0.7

C5H9NO2 (±0.18 kcal/mol)

isomer          enthalpy above the lowest of these (kcal/mol)
C/N=C\CC(=O)OC  3.7
C/N=C/CC(=O)OC  0.0

C6H11FN2OS (±0.2 kcal/mol)

isomer                       enthalpy above the lowest of these (kcal/mol)
CN[C@@]1(/C=N\O)CCS[C@H]1F   1.0
CN[C@@]1(/C=N/O)CCS[C@H]1F   0.0
CN[C@@]1(/C=N\O)CCS[C@@H]1F  2.1
CN[C@@]1(/C=N/O)CCS[C@@H]1F  0.6

C11H16 (±0.2 kcal/mol)

isomer                       enthalpy above the lowest of these (kcal/mol)
C=CC[C@@H]1CC[C@H](C#CC)C1   0.2
C=CC[C@@H]1CC[C@@H](C#CC)C1  0.0

C5H6BrNO (±0.18 kcal/mol)

isomer            enthalpy above the lowest of these (kcal/mol)
C=C/C=N/C(=O)CBr  0.0
C=C/C=N\C(=O)CBr  1.1

C6H14OS (±0.4 kcal/mol)

isomer               enthalpy above the lowest of these (kcal/mol)
OCCCCCCS             2.0
C[S@@](=O)CC(C)(C)C  9.0
COCCCCCS             11.0
COCCCCSC             12.6
CC(C)CSCCO           0.0
CCC[C@@H](CO)SC      0.2